A distorted molecule: computed positions (Å) and forces (eV/Å, ±0.009); atoms in the order of the SMILES, hydrogens last

## CP(C)CNC(=O)CN

Energy above the relaxed shape: 0.519 eV

Positions:
C1 -2.105 1.295 0.909
P2 -0.467 1.753 1.605
C3 -0.031 0.154 2.389
C4 0.565 1.646 0.066
N5 0.454 0.431 -0.706
C6 1.353 -0.569 -0.603
O7 2.349 -0.532 0.102
C8 1.030 -1.805 -1.429
N9 -0.042 -1.586 -2.399
H10 -2.822 1.206 1.723
H11 -2.459 2.078 0.238
H12 -2.073 0.345 0.371
H13 -0.666 0.008 3.262
H14 1.008 0.173 2.712
H15 -0.196 -0.852 1.569
H16 0.311 2.502 -0.561
H17 1.608 1.747 0.366
H18 -0.339 0.248 -1.297
H19 0.714 -2.569 -0.719
H20 1.972 -2.145 -1.862
H21 -0.525 -2.449 -2.600
H22 0.332 -1.246 -3.274

Forces:
C1 -0.008 0.043 -0.009
P2 -0.024 -0.251 -0.069
C3 -0.473 -2.474 -2.181
C4 0.034 -0.015 -0.030
N5 0.046 0.052 0.025
C6 0.007 -0.006 0.006
O7 0.006 0.016 -0.012
C8 -0.012 -0.007 -0.001
N9 0.005 0.002 -0.012
H10 -0.012 -0.004 0.011
H11 0.001 0.010 0.009
H12 0.026 0.005 0.013
H13 -0.042 -0.159 -0.104
H14 0.009 -0.152 -0.119
H15 0.481 2.939 2.484
H16 -0.002 0.002 -0.004
H17 -0.006 0.003 -0.001
H18 -0.040 -0.012 -0.018
H19 -0.001 0.005 0.002
H20 0.003 -0.001 -0.006
H21 0.010 0.006 0.001
H22 -0.009 -0.004 0.015